**Computed conformers (isolated molecules, atoms numbered as in the SMILES, hydrogens last, from a machine-learned potential, ±0.1 kcal/mol)**

CC(=O)O/C=C/C1CCC1

conformer: shape | relative energy (kcal/mol)
1: C1-C2-O4-C5 -180°; C2-O4-C5-C6 179°; C5-C6-C7-C8 -128° | 0.00
2: C1-C2-O4-C5 179°; C2-O4-C5-C6 176°; C5-C6-C7-C8 130° | 1.19
3: C1-C2-O4-C5 -179°; C2-O4-C5-C6 -177°; C5-C6-C7-C8 -9° | 1.64
4: C1-C2-O4-C5 -180°; C2-O4-C5-C6 180°; C5-C6-C7-C8 54° | 2.27

CC(=O)O/C=C\C1CCC1

1: C1-C2-O4-C5 -179°; C2-O4-C5-C6 -177°; C5-C6-C7-C8 128° | 0.00
2: C1-C2-O4-C5 -178°; C2-O4-C5-C6 -176°; C5-C6-C7-C8 -133° | 1.19
3: C1-C2-O4-C5 180°; C2-O4-C5-C6 -180°; C5-C6-C7-C8 -54° | 1.52
4: C1-C2-O4-C5 179°; C2-O4-C5-C6 -179°; C5-C6-C7-C8 81° | 2.07

CC(=O)O/C=C\N(C)C

1: C1-C2-O4-C5 180°; C2-O4-C5-C6 -179°; C5-C6-N7-C8 153° | 0.00
2: C1-C2-O4-C5 -179°; C2-O4-C5-C6 -178°; C5-C6-N7-C8 154° | 0.01
3: C1-C2-O4-C5 4°; C2-O4-C5-C6 77°; C5-C6-N7-C8 175° | 5.22

CC(=O)O/C=C/[N+](=O)[O-]

1: C1-C2-O4-C5 -180°; C2-O4-C5-C6 -179°; C5-C6-N7-O8 -180° | 0.00
2: C1-C2-O4-C5 -180°; C2-O4-C5-C6 0°; C5-C6-N7-O8 0° | 1.89
3: C1-C2-O4-C5 1°; C2-O4-C5-C6 -179°; C5-C6-N7-O8 179° | 6.18